Proton affinities of CSNC(=O)NCCl, calculated (gas phase, 298.15 K, ±0.5 kcal/mol)

ion formed        atom  proton affinity (kcal/mol)
CSNC(=[OH+])NCCl  O     208.7
C[SH+]NC(=O)NCCl  S     194.8